Geometry, computed (isolated molecules, Å, at the energy minimum)

N#CCCSC(=O)Cc1ccc(C#N)cc1, C12H10N2OS

26
N#CCCSC(=O)Cc1ccc(C#N)cc1
C 0.507 2.890 1.413
H 0.005 -3.221 -2.280
N 0.375 5.479 1.369
C 0.661 0.109 1.471
N -3.195 -0.091 -2.530
C 0.737 -1.397 1.449
C 1.811 0.873 1.280
H -1.603 2.631 1.712
H 1.716 -1.737 1.782
H 2.633 2.851 1.111
C -2.196 -0.651 -2.686
C 0.432 4.322 1.388
C -0.930 -2.699 -2.092
H -0.819 -1.592 -3.935
H -1.763 -3.336 -2.380
C -0.945 -1.385 -2.872
O 1.423 -1.807 -0.817
S -1.080 -2.461 -0.312
H -1.468 0.164 1.757
H 2.765 0.380 1.148
C 0.555 -1.872 0.019
C -0.569 0.750 1.623
H -0.112 -0.759 -2.556
C -0.651 2.134 1.596
C 1.742 2.257 1.254
H -0.030 -1.831 2.088

Rotational constants (GHz): 0.747, 0.271, 0.227

CO/C(CC(N)=O)=N/CC(=O)O, C6H10N2O4

22
CO/C(CC(N)=O)=N/CC(=O)O
H 2.268 -2.431 -0.442
C 1.882 -1.876 -1.293
O -2.721 -0.744 -2.081
H -1.661 1.458 -2.596
H -0.715 1.510 -1.132
O 0.179 2.213 0.506
C 0.430 1.737 1.585
H -0.368 -0.051 2.337
H 1.336 0.167 2.669
H 1.979 -2.451 -2.207
H 2.415 -0.932 -1.370
C 0.582 0.266 1.891
N -1.343 1.023 -1.751
C 0.112 -0.917 -0.083
O 0.573 2.484 2.689
H -1.857 -1.712 0.027
C -1.888 -0.167 -1.412
O 0.482 -1.644 -1.145
H 0.413 3.401 2.430
C -1.382 -0.740 -0.089
N 0.984 -0.503 0.744
H -1.700 -0.090 0.722

Rotational constants (GHz): 1.222, 0.667, 0.503

CO/C(CC(N)=O)=N\CC(=O)O, C6H10N2O4

22
CO/C(CC(N)=O)=N\CC(=O)O
C -1.509 -1.625 -0.940
H 1.072 3.069 -0.643
H 0.259 -2.291 0.769
O -1.943 -2.725 -1.226
H 1.938 1.808 0.231
C 0.057 2.304 1.042
C 0.482 -0.072 -0.770
H -0.509 -0.624 -2.526
C 0.959 2.103 -0.153
O -0.971 1.717 1.262
N -2.105 -0.792 -0.061
H 1.818 -2.380 -0.093
H 1.767 -1.887 1.610
C -0.229 -1.101 -1.589
H 0.387 -1.968 -1.814
O 0.540 3.251 1.862
N 0.384 1.157 -1.080
C 1.245 -1.843 0.661
H -2.971 -1.096 0.346
H -0.084 3.327 2.595
O 1.154 -0.454 0.342
H -1.744 0.122 0.172

Rotational constants (GHz): 1.647, 0.583, 0.530